Conformers (calculated, gas phase, atoms numbered as in the SMILES, hydrogens last, ±0.4 kJ/mol):

CC(C)CCC1(S(N)(=O)=O)CCCC1

| conformer | shape | energy above the lowest (kJ/mol) |
| --- | --- | --- |
| 1 | C1-C2-C4-C5 -61°; C2-C4-C5-C6 -173°; C4-C5-C6-S7 -175°; C5-C6-S7-N8 66°; C6-S7-N8-H26 117° | 0.00 |
| 2 | C1-C2-C4-C5 -64°; C2-C4-C5-C6 -176°; C4-C5-C6-S7 -172°; C5-C6-S7-N8 -59°; C6-S7-N8-H26 -121° | 0.58 |
| 3 | C1-C2-C4-C5 -175°; C2-C4-C5-C6 173°; C4-C5-C6-S7 173°; C5-C6-S7-N8 175°; C6-S7-N8-H26 118° | 1.77 |
| 4 | C1-C2-C4-C5 62°; C2-C4-C5-C6 168°; C4-C5-C6-S7 55°; C5-C6-S7-N8 168°; C6-S7-N8-H26 -112° | 2.98 |
| 5 | C1-C2-C4-C5 64°; C2-C4-C5-C6 -177°; C4-C5-C6-S7 -175°; C5-C6-S7-N8 66°; C6-S7-N8-H26 118° | 3.28 |

CC(C)CCCc1cnnnc1NS(=O)(=O)c1ncccn1

| conformer | shape | energy above the lowest (kJ/mol) |
| --- | --- | --- |
| 1 | C1-C2-C4-C5 174°; C2-C4-C5-C6 -173°; C4-C5-C6-C7 60°; C5-C6-C7-C8 -107°; N11-C12-N13-S14 20° | 0.00 |
| 2 | C1-C2-C4-C5 -62°; C2-C4-C5-C6 -176°; C4-C5-C6-C7 65°; C5-C6-C7-C8 -105°; N11-C12-N13-S14 -1° | 2.45 |
| 3 | C1-C2-C4-C5 -180°; C2-C4-C5-C6 -58°; C4-C5-C6-C7 -172°; C5-C6-C7-C8 -99°; N11-C12-N13-S14 2° | 3.21 |
| 4 | C1-C2-C4-C5 -57°; C2-C4-C5-C6 -59°; C4-C5-C6-C7 -174°; C5-C6-C7-C8 -103°; N11-C12-N13-S14 2° | 4.00 |
| 5 | C1-C2-C4-C5 -176°; C2-C4-C5-C6 172°; C4-C5-C6-C7 -179°; C5-C6-C7-C8 -6°; N11-C12-N13-S14 2° | 4.75 |

CC(C)CCN[C@]1(Cl)OC[C@H]1O

| conformer | shape | energy above the lowest (kJ/mol) |
| --- | --- | --- |
| 1 | C1-C2-C4-C5 176°; C2-C4-C5-N6 -174°; C4-C5-N6-C7 -171°; C5-N6-C7-Cl8 -59°; C10-C11-O12-H28 67° | 0.00 |
| 2 | C1-C2-C4-C5 55°; C2-C4-C5-N6 60°; C4-C5-N6-C7 179°; C5-N6-C7-Cl8 67°; C10-C11-O12-H28 66° | 0.02 |
| 3 | C1-C2-C4-C5 -178°; C2-C4-C5-N6 -57°; C4-C5-N6-C7 174°; C5-N6-C7-Cl8 67°; C10-C11-O12-H28 67° | 0.17 |
| 4 | C1-C2-C4-C5 176°; C2-C4-C5-N6 -174°; C4-C5-N6-C7 179°; C5-N6-C7-Cl8 67°; C10-C11-O12-H28 66° | 1.82 |
| 5 | C1-C2-C4-C5 -55°; C2-C4-C5-N6 -61°; C4-C5-N6-C7 173°; C5-N6-C7-Cl8 67°; C10-C11-O12-H28 67° | 9.83 |

CC(C)CCO[C@H]1[C@H]2S[C@H]2N[C@H]1OC(=O)[C@]12CCN[C@H]1SNC2

| conformer | shape | energy above the lowest (kJ/mol) |
| --- | --- | --- |
| 1 | C1-C2-C4-C5 61°; C2-C4-C5-O6 176°; C4-C5-O6-C7 -82°; C5-O6-C7-C8 144°; N11-C12-O13-C14 -157° | 0.00 |
| 2 | C1-C2-C4-C5 66°; C2-C4-C5-O6 -178°; C4-C5-O6-C7 180°; C5-O6-C7-C8 66°; N11-C12-O13-C14 -157° | 1.25 |
| 3 | C1-C2-C4-C5 -75°; C2-C4-C5-O6 -69°; C4-C5-O6-C7 173°; C5-O6-C7-C8 66°; N11-C12-O13-C14 -88° | 18.16 |
| 4 | C1-C2-C4-C5 -174°; C2-C4-C5-O6 -78°; C4-C5-O6-C7 -88°; C5-O6-C7-C8 93°; N11-C12-O13-C14 -161° | 21.36 |
| 5 | C1-C2-C4-C5 173°; C2-C4-C5-O6 -177°; C4-C5-O6-C7 76°; C5-O6-C7-C8 116°; N11-C12-O13-C14 -154° | 36.07 |